Tautomers (calculated, isolated molecules, 298.15 K, ±1.5 kJ/mol)

| tautomer A | tautomer B | ΔH (A to B) (kJ/mol) | ΔG (A to B) (kJ/mol) |
| --- | --- | --- | --- |
| CC=CC(=O)CSC | C=CCC(=O)CSC | 17.9 | 18.2 |
| CC=CC(=O)CSC | C=CC=C(O)CSC | 32.6 | 35.7 |
| CC=CC(=O)CSC | CC=CC(O)=CSC | 20.7 | 22.3 |
| CC=CC(=O)CSC | C=CCC(O)=CSC | 43.8 | 44.9 |
| COCC=NC(C)=O | C=C(O)N=CCOC | 62.5 | 66.9 |
| O=C(O)CCS | OC(O)=CCS | 99.0 | 99.5 |
| CSCN=CCC(=O)O | CSCN=CC=C(O)O | 29.2 | 32.1 |
| CSCN=CCC(=O)O | CSCNC=CC(=O)O | -29.1 | -27.0 |